Calculated bond strengths (gas phase, 298.15 K, some bonds left out, from a machine-learned potential, ±0.02 eV):

NC1C=N1

bond  radicals formed    bond dissociation enthalpy (eV)
C-H   NC1[C]=N1 + [H]    3.975
C-N   [NH2] + [CH]1C=N1  4.102
C-H   N[C]1C=N1 + [H]    4.482

CC(=N)c1ccc(F)cc1

bond  radicals formed              bond dissociation enthalpy (eV)
C-C   [CH3] + N=[C]c1ccc(F)cc1     3.859
N-H   CC(=[N])c1ccc(F)cc1 + [H]    3.980
C-H   [CH2]C(=N)c1ccc(F)cc1 + [H]  4.058
C-C   C[C]=N + Fc1cc[c]cc1         4.480
C-H   CC(=N)c1[c]cc(F)cc1 + [H]    4.918
C-H   CC(=N)c1c[c]c(F)cc1 + [H]    4.984
C-F   CC(=N)c1cc[c]cc1 + [F]       5.500

C=Cc1cccc(OC(C)=O)c1CO

bond  radicals formed                   bond dissociation enthalpy (eV)
C-O   C=Cc1cccc([O])c1CO + C[C]=O       3.339
C-O   [CH2]c1c(C=C)cccc1OC(C)=O + [OH]  3.662
C-H   C=Cc1cccc(OC(C)=O)c1[CH]O + [H]   3.725
C-C   C=Cc1cccc(O[C]=O)c1CO + [CH3]     4.177
C-H   [CH2]C(=O)Oc1cccc(C=C)c1CO + [H]  4.272
C-C   C=Cc1[c]c(OC(C)=O)ccc1 + [CH2]O   4.392
C-O   C=Cc1ccc[c]c1CO + CC([O])=O       4.444
C-H   C=[C]c1cccc(OC(C)=O)c1CO + [H]    4.448
O-H   C=Cc1cccc(OC(C)=O)c1C[O] + [H]    4.784
C-H   [CH]=Cc1cccc(OC(C)=O)c1CO + [H]   4.817
C-H   C=Cc1[c]ccc(OC(C)=O)c1CO + [H]    4.898
C-H   C=Cc1c[c]cc(OC(C)=O)c1CO + [H]    4.902
C-H   C=Cc1cc[c]c(OC(C)=O)c1CO + [H]    4.977
C-C   [CH]=C + CC(=O)Oc1ccc[c]c1CO      5.028

C#CCC1CC1C=C

bond  radicals formed         bond dissociation enthalpy (eV)
C-H   C#C[CH]C1CC1C=C + [H]   3.721
C-C   C#C[CH2] + C=CC1[CH]C1  3.743
C-H   C#CCC1C[C]1C=C + [H]    4.132
C-H   C#CCC1CC1[C]=C + [H]    4.610
C-H   C#CC[C]1CC1C=C + [H]    4.624
C-H   C#CCC1[CH]C1C=C + [H]   4.722
C-C   C#CCC1[CH]C1 + [CH]=C   4.764
C-H   [CH]=CC1CC1CC#C + [H]   4.870
C-C   [C]#C + [CH2]C1CC1C=C   5.237
C-H   [C]#CCC1CC1C=C + [H]    5.777

COc1ccc(C2(C)OCCO2)cc1

bond  radicals formed                   bond dissociation enthalpy (eV)
C-O   [CH3] + CC1(c2ccc([O])cc2)OCCO1   2.805
C-C   COc1ccc([C]2OCCO2)cc1 + [CH3]     3.435
C-H   COc1ccc(C2(C)O[CH]CO2)cc1 + [H]   4.143
C-H   [CH2]Oc1ccc(C2(C)OCCO2)cc1 + [H]  4.229
C-C   COc1cc[c]cc1 + C[C]1OCCO1         4.336
C-O   C[O] + CC1(c2cc[c]cc2)OCCO1       4.419
C-H   [CH2]C1(c2ccc(OC)cc2)OCCO1 + [H]  4.537
C-H   COc1[c]cc(C2(C)OCCO2)cc1 + [H]    4.874
C-H   COc1c[c]c(C2(C)OCCO2)cc1 + [H]    4.907

CC1CSCCCC1B(O)O

bond  radicals formed            bond dissociation enthalpy (eV)
C-C   [CH3] + OB(O)C1[CH]CSCCC1  3.683
C-H   CC1CSCCC[C]1B(O)O + [H]    3.822
C-H   CC1CS[CH]CCC1B(O)O + [H]   4.002
C-H   CC1[CH]SCCCC1B(O)O + [H]   4.003
C-H   C[C]1CSCCCC1B(O)O + [H]    4.055
C-H   CC1CSCC[CH]C1B(O)O + [H]   4.124
C-B   CC1[CH]CCCSC1 + O[B]O      4.189
C-H   CC1CSC[CH]CC1B(O)O + [H]   4.196
C-H   [CH2]C1CSCCCC1B(O)O + [H]  4.419
O-H   CC1CSCCCC1B([O])O + [H]    4.899
B-O   CC1CSCCCC1[B]O + [OH]      6.378

COC(=S)CN

bond  radicals formed       bond dissociation enthalpy (eV)
C-O   [CH3] + NCC([O])=S    2.679
C-H   COC(=S)[CH]N + [H]    3.137
C-N   [CH2]C(=S)OC + [NH2]  3.237
C-C   CO[C]=S + [CH2]N      3.559
C-O   C[O] + NC[C]=S        4.082
N-H   COC(=S)C[NH] + [H]    4.297
C-H   [CH2]OC(=S)CN + [H]   4.307

CN(CC(F)(F)F)C(=O)CCc1ccccc1

bond  radicals formed                          bond dissociation enthalpy (eV)
C-C   [CH2]C(=O)N(C)CC(F)(F)F + [CH2]c1ccccc1  3.281
C-C   CN([C]=O)CC(F)(F)F + [CH2]Cc1ccccc1      3.835
C-N   [CH3] + O=C(CCc1ccccc1)[N]CC(F)(F)F      3.864
C-H   CN(CC(F)(F)F)C(=O)C[CH]c1ccccc1 + [H]    3.902
C-N   C[N]C(=O)CCc1ccccc1 + [CH2]C(F)(F)F      3.917
C-N   C[N]CC(F)(F)F + O=[C]CCc1ccccc1          3.965
C-C   [CH2]N(C)C(=O)CCc1ccccc1 + F[C](F)F      3.988
C-H   [CH2]N(CC(F)(F)F)C(=O)CCc1ccccc1 + [H]   4.083
C-H   CN(CC(F)(F)F)C(=O)[CH]Cc1ccccc1 + [H]    4.116
C-H   CN([CH]C(F)(F)F)C(=O)CCc1ccccc1 + [H]    4.135
C-C   [CH2]CC(=O)N(C)CC(F)(F)F + [c]1ccccc1    4.515
C-H   CN(CC(F)(F)F)C(=O)CCc1[c]cccc1 + [H]     4.872
C-H   CN(CC(F)(F)F)C(=O)CCc1c[c]ccc1 + [H]     4.877
C-H   CN(CC(F)(F)F)C(=O)CCc1cc[c]cc1 + [H]     4.894
C-F   CN(C[C](F)F)C(=O)CCc1ccccc1 + [F]        5.527